Bond dissociation enthalpy by substituent (calculated, isolated molecules, 298.15 K, from a machine-learned potential, ±0.6 kcal/mol):

substituent,molecule,product,bond dissociation enthalpy (kcal/mol)
4-(trifluoromethyl)phenyl,O=P(O)(O)Cc1ccc(C(F)(F)F)cc1,[O]P(=O)(O)Cc1ccc(C(F)(F)F)cc1 + [H],115.5
H,CP(=O)(O)O (methylphosphonic acid),CP([O])(=O)O + [H],114.8
2-hydroxyethyl,O=P(O)(O)CCCO,[O]P(=O)(O)CCCO + [H],118.2
2-furyl,O=P(O)(O)Cc1ccco1,[O]P(=O)(O)Cc1ccco1 + [H],115.3
methylsulfinyl,CS(=O)CP(=O)(O)O,CS(=O)CP([O])(=O)O + [H],115.4
4-aminophenyl,Nc1ccc(CP(=O)(O)O)cc1,Nc1ccc(CP([O])(=O)O)cc1 + [H],115.0
acetyl,CC(=O)CP(=O)(O)O,CC(=O)CP([O])(=O)O + [H],115.6
chloro,O=P(O)(O)CCl,[O]P(=O)(O)CCl + [H],116.0
mercapto,O=P(O)(O)CS,[O]P(=O)(O)CS + [H],116.1
trimethylsilyl,C[Si](C)(C)CP(=O)(O)O,C[Si](C)(C)CP([O])(=O)O + [H],114.3
4-pyridyl,O=P(O)(O)Cc1ccncc1,[O]P(=O)(O)Cc1ccncc1 + [H],115.5
aminomethyl,NCCP(=O)(O)O,NCCP([O])(=O)O + [H],114.3
methylsulfonyl,CS(=O)(=O)CP(=O)(O)O,CS(=O)(=O)CP([O])(=O)O + [H],117.3
isopropenyl,C=C(C)CP(=O)(O)O,C=C(C)CP([O])(=O)O + [H],115.6
allyl,C=CCCP(=O)(O)O,C=CCCP([O])(=O)O + [H],114.7
tert-butyl,CC(C)(C)CP(=O)(O)O,CC(C)(C)CP([O])(=O)O + [H],114.6
trifluoromethyl,O=P(O)(O)CC(F)(F)F,[O]P(=O)(O)CC(F)(F)F + [H],116.1
cyclopropyl,O=P(O)(O)CC1CC1,[O]P(=O)(O)CC1CC1 + [H],114.9
dihydroxyboryl,O=P(O)(O)CB(O)O,[O]P(=O)(O)CB(O)O + [H],116.2
trifluoromethoxy,O=P(O)(O)COC(F)(F)F,[O]P(=O)(O)COC(F)(F)F + [H],116.5